**Enthalpies of isomers, computed (isolated molecules, 298.15 K)**

C8H13F3OS (±0.2 kcal/mol)

{"isomer": "CC(C)[C@@H]1C[C@H](OC(F)(F)F)CS1", "delta_h_relative_to_the_lowest_isomer_listed_kcal_per_mol": 0.2}
{"isomer": "CC(C)[C@@H]1C[C@@H](OC(F)(F)F)CS1", "delta_h_relative_to_the_lowest_isomer_listed_kcal_per_mol": 0.0}

C14H13N5O4 (±1 kcal/mol)

{"isomer": "O=C(O[C@@H]1C[C@H](C(=O)Oc2ccncc2)CN1)c1cnncn1", "delta_h_relative_to_the_lowest_isomer_listed_kcal_per_mol": 45.6}
{"isomer": "CC(=O)NCOC(=O)c1cccc(NC(=O)c2cnncn2)c1", "delta_h_relative_to_the_lowest_isomer_listed_kcal_per_mol": 13.4}
{"isomer": "COc1ncncc1NC(=O)c1cc(C(N)=O)ncc1C(C)=O", "delta_h_relative_to_the_lowest_isomer_listed_kcal_per_mol": 0.0}